Torsional profiles, computed (isolated molecules, the rest relaxed at each angle, atoms numbered as in the SMILES, hydrogens last, machine-learned potential, ±0.1 kcal/mol)

**CS(=O)(=O)CN=C=N**

S2-C5-N6-C7 angle (degrees)  relative energy (kcal/mol)
0                            3.2
60                           0.3
120                          1.1
180                          2.7
240                          1.1
300                          0.3

**O=C(F)CF**

O1-C2-C4-F5 angle (degrees)  relative energy (kcal/mol)
0                            0.0
60                           3.5
120                          2.3
180                          1.0
240                          2.3
300                          3.5

**BrCc1ccco1**

Br1-C2-C3-C4 angle (degrees)  relative energy (kcal/mol)
0                             1.6
60                            1.4
120                           0.3
180                           4.7
240                           0.3
300                           1.4

**O/N=C/c1cccs1**

N2-C3-C4-C5 angle (degrees)  relative energy (kcal/mol)
0                            1.4
60                           4.1
120                          4.1
180                          0.0
240                          4.1
300                          4.1